Computed conformers (isolated molecules, atoms numbered as in the SMILES, hydrogens last, ±0.004 eV)

O=C(Nc1ccc2c(c1)CCCCCC2)c1cnncn1:

conformer: shape | energy above the lowest (eV)
1: O1-C2-N3-C4 1°; C2-N3-C4-C5 -177°; O1-C2-C16-C17 1°; hydrogen bond N3-H···N21 2.16 Å | 0.000
2: O1-C2-N3-C4 0°; C2-N3-C4-C5 3°; O1-C2-C16-C17 1°; hydrogen bond N3-H···N21 2.16 Å | 0.002
3: O1-C2-N3-C4 1°; C2-N3-C4-C5 179°; O1-C2-C16-C17 0°; hydrogen bond N3-H···N21 2.16 Å | 0.202
4: O1-C2-N3-C4 0°; C2-N3-C4-C5 -2°; O1-C2-C16-C17 0°; hydrogen bond N3-H···N21 2.16 Å | 0.206
5: O1-C2-N3-C4 1°; C2-N3-C4-C5 -1°; O1-C2-C16-C17 -1°; hydrogen bond N3-H···N21 2.16 Å | 0.262

c1cnnc(O[C@@H]2N[C@@H]3CCCCCC[C@@H]3O2)c1:

1: N4-C5-O6-C7 4°; C5-O6-C7-N8 -165° | 0.000
2: N4-C5-O6-C7 -7°; C5-O6-C7-N8 -77° | 0.004
3: N4-C5-O6-C7 8°; C5-O6-C7-N8 -168° | 0.034
4: N4-C5-O6-C7 -32°; C5-O6-C7-N8 69°; hydrogen bond N8-H···N4 2.12 Å | 0.042
5: N4-C5-O6-C7 11°; C5-O6-C7-N8 -73° | 0.077

c1cnnc(O[C@@H]2N[C@@H]3CCCCCC[C@H]3O2)c1:

1: N4-C5-O6-C7 9°; C5-O6-C7-N8 -71° | 0.000
2: N4-C5-O6-C7 4°; C5-O6-C7-N8 -166° | 0.097
3: N4-C5-O6-C7 -23°; C5-O6-C7-N8 72° | 0.105
4: N4-C5-O6-C7 -23°; C5-O6-C7-N8 72° | 0.120

CSc1cc(Cc2cccc3c2CC3)cc(C(C)=O)c1:

1: C1-S2-C3-C4 179°; C4-C5-C6-C7 121°; C5-C6-C7-C8 137°; C15-C16-C17-C18 -2° | 0.000
2: C1-S2-C3-C4 -178°; C4-C5-C6-C7 126°; C5-C6-C7-C8 132°; C15-C16-C17-C18 0° | 0.001
3: C1-S2-C3-C4 179°; C4-C5-C6-C7 -110°; C5-C6-C7-C8 -118°; C15-C16-C17-C18 1° | 0.010
4: C1-S2-C3-C4 180°; C4-C5-C6-C7 65°; C5-C6-C7-C8 -146°; C15-C16-C17-C18 1° | 0.018
5: C1-S2-C3-C4 -3°; C4-C5-C6-C7 31°; C5-C6-C7-C8 73°; C15-C16-C17-C18 -180° | 0.051

COC(=O)C[C@@H](O)C(=O)NCCO:

1: C1-O2-C3-O4 -1°; O2-C3-C5-C6 168°; C3-C5-C6-O7 61°; C5-C6-O7-H20 -60°; C5-C6-C8-O9 55°; hydrogen bond O7-H···O4 2.02 Å; hydrogen bond O13-H···O9 1.85 Å | 0.000
2: C1-O2-C3-O4 2°; O2-C3-C5-C6 162°; C3-C5-C6-O7 168°; C5-C6-O7-H20 109°; C5-C6-C8-O9 -104°; hydrogen bond O7-H···O9 1.96 Å; hydrogen bond N10-H···O4 2.04 Å | 0.072
3: C1-O2-C3-O4 -1°; O2-C3-C5-C6 170°; C3-C5-C6-O7 62°; C5-C6-O7-H20 -61°; C5-C6-C8-O9 55°; hydrogen bond O7-H···O4 2.06 Å | 0.079
4: C1-O2-C3-O4 0°; O2-C3-C5-C6 -161°; C3-C5-C6-O7 -63°; C5-C6-O7-H20 52°; C5-C6-C8-O9 34°; hydrogen bond O7-H···O4 2.00 Å | 0.103
5: C1-O2-C3-O4 1°; O2-C3-C5-C6 -166°; C3-C5-C6-O7 158°; C5-C6-O7-H20 119°; C5-C6-C8-O9 -113°; hydrogen bond O7-H···O9 1.92 Å; hydrogen bond N10-H···O4 1.96 Å | 0.120

NN1CCO[C@@H](C(F)(F)F)C1:

1: H12-N1-N2-C3 162°; O5-C6-C7-F8 62°; N1 on N2 equatorial; C7 on C6 equatorial | 0.000
2: H12-N1-N2-C3 78°; O5-C6-C7-F8 -178°; N1 on N2 equatorial; C7 on C6 equatorial | 0.004
3: H12-N1-N2-C3 38°; O5-C6-C7-F8 -172°; N1 on N2 equatorial; C7 on C6 axial | 0.103
4: H12-N1-N2-C3 -162°; O5-C6-C7-F8 67°; N1 on N2 equatorial; C7 on C6 axial | 0.104
5: H12-N1-N2-C3 68°; O5-C6-C7-F8 -178°; N1 on N2 equatorial; C7 on C6 equatorial | 0.110